## Calculated conformers of O=[N+]([O-])[C@H]1CCc2c(ccc3nnccc23)C1 (isolated molecules, atoms numbered as in the SMILES, hydrogens last, ±0.1 kcal/mol)

conformer,shape,ΔE (kcal/mol)
1,O1-N2-C4-C5 -57°,0.00
2,O1-N2-C4-C5 -115°,0.08